Distorted molecules, computed forces (eV/Å, ±0.009) and positions (Å). Atoms in the order of the SMILES, hydrogens last

## N#C/C=C\c1ccc(C(F)(F)F)cc1

Energy above the relaxed shape: 0.633 eV

20
forces, positions
N -1.878 -6.022 1.688 -1.894 3.106 -2.424
C 1.871 6.974 -1.954 -2.279 1.976 -2.100
C 1.549 -2.222 1.548 -2.867 0.764 -1.748
C 0.467 0.875 -0.523 -2.262 -0.209 -0.983
C 0.151 0.937 -0.018 -0.928 -0.227 -0.360
C -1.710 -0.311 -1.183 -0.634 -1.295 0.509
C 2.821 -0.431 1.429 0.555 -1.357 1.129
C -1.282 -1.548 0.503 1.551 -0.347 0.915
C 1.784 0.220 0.289 2.848 -0.505 1.623
F -0.920 1.133 0.751 3.606 -1.524 1.074
F -0.108 -0.203 -0.913 2.715 -0.765 2.942
F -0.634 -0.968 -0.243 3.614 0.626 1.563
C -0.118 -0.408 0.706 1.280 0.702 0.069
C -1.169 -0.540 -0.503 0.046 0.789 -0.536
H -1.234 0.136 -0.612 -3.804 0.495 -2.129
H -0.461 0.055 -0.077 -2.778 -1.143 -0.823
H 0.404 0.542 0.132 -1.366 -2.114 0.603
H -0.276 0.922 -0.663 0.806 -2.217 1.799
H 0.648 0.834 -0.410 2.003 1.462 -0.008
H 0.095 0.026 0.053 -0.177 1.623 -1.183

## CO/C(CN(C)C)=N/Cc1ccc(C#N)cc1

Energy above the relaxed shape: 0.383 eV

34
forces, positions
C -0.005 0.004 -0.014 -3.261 0.901 -1.955
O 0.005 -0.015 0.026 -2.112 0.198 -2.424
C 0.038 0.004 -0.063 -1.443 -0.508 -1.490
C -0.023 -0.006 -0.004 -0.254 -1.206 -2.111
N -0.017 -0.016 -0.009 0.996 -0.815 -1.482
C 0.004 0.035 -0.007 1.237 0.609 -1.637
C 0.035 0.012 0.012 2.090 -1.582 -2.049
N -0.001 0.012 0.062 -1.833 -0.517 -0.286
C 0.167 0.001 0.029 -1.081 -1.279 0.699
C -2.118 1.012 0.100 -0.315 -0.346 1.605
C -0.463 0.147 -0.038 -0.959 0.742 2.195
C 0.026 0.025 0.012 -0.270 1.602 3.035
C 0.129 0.296 0.266 1.085 1.379 3.293
C 0.021 0.133 0.102 1.807 2.268 4.155
N -0.033 -0.062 -0.054 2.391 2.988 4.851
C 0.398 1.915 1.520 1.739 0.293 2.709
C 3.077 -5.254 -2.977 0.986 -0.475 1.913
H 0.002 0.002 0.007 -2.981 1.618 -1.187
H -0.005 -0.002 -0.002 -3.664 1.407 -2.826
H -0.001 0.000 0.006 -3.989 0.208 -1.538
H 0.005 0.003 0.007 -0.377 -2.285 -1.992
H 0.005 0.004 0.003 -0.264 -0.988 -3.188
H 0.005 -0.005 -0.007 0.433 1.175 -1.169
H -0.003 -0.005 0.016 1.307 0.907 -2.695
H -0.001 -0.004 0.001 2.169 0.870 -1.139
H -0.007 -0.009 -0.001 1.920 -2.645 -1.886
H -0.018 -0.006 -0.009 3.021 -1.301 -1.557
H -0.005 0.004 0.005 2.207 -1.411 -3.131
H 0.044 -0.025 -0.004 -0.386 -1.995 0.262
H 0.003 0.010 0.015 -1.806 -1.831 1.299
H -0.019 0.049 0.032 -2.005 0.915 1.982
H 0.005 -0.011 -0.005 -0.767 2.445 3.492
H -0.070 -0.152 -0.132 2.787 0.130 2.911
H -1.181 1.905 1.107 1.544 -1.385 1.390

## CC(C)(C)[SiH2]OCC(=O)O

Energy above the relaxed shape: 1.351 eV

24
forces, positions
C 3.198 -1.771 -6.737 1.278 -0.839 2.303
C -1.181 -0.106 -1.236 0.178 -0.839 1.291
C 1.740 1.984 0.247 -1.174 -0.699 2.020
C 0.211 2.183 -2.579 0.192 -2.173 0.508
Si 0.045 -1.044 -0.462 0.378 0.606 0.071
O -0.069 -0.500 2.598 -0.895 0.656 -1.004
C -0.949 2.368 -1.551 -0.846 0.857 -2.325
C -0.962 -3.407 -1.592 -0.194 2.236 -2.650
O 1.087 1.981 1.303 0.412 2.824 -1.838
O 0.580 1.770 0.630 -0.266 2.497 -3.980
H -2.284 -0.098 1.303 2.350 -0.902 1.748
H -0.242 -3.440 2.635 1.185 -1.593 2.941
H 0.127 5.597 3.376 1.292 -0.013 2.788
H -1.175 -0.285 -0.674 -1.970 -0.674 1.333
H -0.590 -1.371 0.920 -1.218 -1.467 2.731
H 0.008 -0.450 -0.420 -1.202 0.247 2.608
H -0.010 -1.554 1.080 0.023 -2.978 1.145
H 0.896 0.033 0.936 -0.618 -2.189 -0.292
H -0.958 -0.425 0.615 1.181 -2.225 -0.034
H -0.271 0.100 0.044 1.660 0.393 -0.675
H 0.084 0.897 0.525 0.395 1.805 0.838
H 0.354 -0.294 0.383 -1.851 0.894 -2.791
H 0.887 -1.014 -1.164 -0.281 0.105 -2.788
H -0.527 -1.154 -0.180 0.186 3.380 -4.070